**Calculated vibrations (isolated molecules, harmonic)**

**CC(C)N1CCCC[C@H]2CCOCC[C@@H]21, C13H25NO**

Vibrational wavenumbers, cm⁻¹: 75, 83, 100, 122, 160, 187, 216, 232, 238, 261, 300, 317, 319, 340, 365, 388, 403, 446, 452, 468, 489, 526, 544, 558, 630, 762, 798, 820, 846, 858, 866, 904, 919, 931, 934, 946, 962, 970, 1002, 1014, 1045, 1061, 1076, 1088, 1108, 1114, 1135, 1138, 1153, 1169, 1181, 1197, 1215, 1225, 1255, 1259, 1272, 1284, 1295, 1312, 1330, 1335, 1343, 1358, 1370, 1374, 1383, 1386, 1390, 1397, 1399, 1401, 1406, 1409, 1419, 1420, 1423, 1473, 1479, 1485, 1487, 1493, 1498, 1498, 1506, 1509, 1518, 1521, 1524, 2898, 2983, 2992, 3000, 3006, 3009, 3018, 3024, 3028, 3035, 3035, 3039, 3060, 3065, 3066, 3069, 3074, 3076, 3080, 3081, 3092, 3109, 3116, 3124, 3127
Zero-point energy: 975 kJ/mol
Entropy at 298.15 K (vibrations below 60 cm^-1 counted as 60): 491.8 J/(mol K)
Rotational constants (GHz): 0.791, 0.519, 0.363

**C#Cc1cccc(OCC(C)(C)C)c1, C13H16O**

Vibrational wavenumbers, cm⁻¹: 37, 42, 79, 136, 141, 142, 212, 219, 245, 261, 264, 291, 339, 367, 373, 421, 455, 460, 470, 482, 558, 603, 614, 628, 660, 699, 733, 783, 802, 872, 907, 950, 952, 956, 959, 963, 970, 991, 1011, 1052, 1089, 1089, 1104, 1177, 1186, 1239, 1262, 1293, 1301, 1318, 1330, 1354, 1401, 1403, 1411, 1436, 1461, 1485, 1492, 1496, 1503, 1513, 1518, 1527, 1530, 1633, 1644, 2165, 2994, 3026, 3029, 3034, 3043, 3100, 3103, 3103, 3110, 3123, 3126, 3190, 3206, 3215, 3226, 3462
Zero-point energy: 667 kJ/mol
Entropy at 298.15 K (vibrations below 60 cm^-1 counted as 60): 493.3 J/(mol K)
Rotational constants (GHz): 1.322, 0.335, 0.284

**C[Si](C)(C)[C@H](Cc1ccc(C#N)cc1)N=O, C12H16N2OSi**

Vibrational wavenumbers, cm⁻¹: 19, 29, 44, 52, 104, 108, 134, 142, 146, 156, 161, 177, 184, 212, 217, 246, 258, 315, 334, 375, 408, 432, 477, 548, 558, 614, 647, 658, 684, 700, 705, 710, 719, 754, 763, 788, 815, 844, 856, 861, 870, 874, 887, 967, 979, 992, 1041, 1074, 1078, 1130, 1198, 1208, 1220, 1236, 1292, 1295, 1300, 1307, 1321, 1346, 1368, 1445, 1456, 1459, 1459, 1467, 1470, 1476, 1480, 1546, 1556, 1612, 1660, 2280, 3029, 3030, 3032, 3037, 3054, 3110, 3110, 3113, 3114, 3117, 3118, 3126, 3172, 3198, 3208, 3212
Zero-point energy: 664 kJ/mol
Entropy at 298.15 K (vibrations below 60 cm^-1 counted as 60): 578.9 J/(mol K)
Rotational constants (GHz): 1.220, 0.203, 0.192